Electron affinities of radicals (calculated, gas phase, 298.15 K, machine-learned potential, ±0.5 kcal/mol)

radical: anion; electron affinity (kcal/mol)
- N[N]C1NCCCN1: N[N-]C1NCCCN1; 7.5
- [NH]NC1NCCCN1: [NH-]NC1NCCCN1; 8.1
- NNC1[N]CCCN1: NNC1[N-]CCCN1; 32.2
- CC(=O)[CH]C(O)N(C)C: CC(=O)[CH-]C(O)N(C)C; 55.1
- [CH2]C(=O)CC(O)N(C)C: [CH2-]C(=O)CC(O)N(C)C; 56.9
- CC(=O)CC([O])N(C)C: CC(=O)CC([O-])N(C)C; 60.1